# Length of the C=O bond by substituent (calculated, gas phase)

substituent: molecule | length of the C=O bond (Å)
chloro: CC(C)CNC(=O)OCCl | 1.206
trifluoromethyl: CC(C)CNC(=O)OCC(F)(F)F | 1.206
formyl: CC(C)CNC(=O)OCC=O | 1.209
methoxycarbonyl: COC(=O)COC(=O)NCC(C)C | 1.209
H: COC(=O)NCC(C)C | 1.211
vinyl: C=CCOC(=O)NCC(C)C | 1.211
methyl: CCOC(=O)NCC(C)C | 1.211
aminomethyl: CC(C)CNC(=O)OCCN | 1.211
dimethylamino: CC(C)CNC(=O)OCN(C)C | 1.212
acetamido: CC(=O)NCOC(=O)NCC(C)C | 1.215
hydroxy: CC(C)CNC(=O)OCO | 1.217
hydroxymethyl: CC(C)CNC(=O)OCCO | 1.218